Geometry (calculated, gas phase, Å, at the energy minimum):

19
C6H5F3N2O3
H -3.20 2.55 2.59
H -3.55 0.81 2.42
C -1.23 0.39 1.29
F 3.03 -2.19 -0.85
N -0.11 1.49 -0.61
F 3.38 -2.22 -2.98
O 2.12 -0.67 -2.20
C 2.49 -1.96 -2.04
O -1.39 -0.59 1.97
H -2.25 1.34 3.50
N 0.81 1.10 -1.51
C 0.50 -0.68 -0.25
F 1.46 -2.79 -2.18
H 1.13 1.74 -2.21
O -1.86 1.55 1.47
C -2.77 1.55 2.57
C -0.29 0.42 0.15
H 0.54 -1.66 0.19
C 1.19 -0.18 -1.33

Structure: COC(=O)c1cc(OC(F)(F)F)[nH]n1

23
C7H11N2O2P
O 2.32 -0.61 1.84
C 1.20 0.21 -0.07
H 5.53 0.45 0.40
P -2.65 0.26 -1.21
H -2.97 0.46 1.22
H -4.07 -1.68 -0.97
C -0.12 -0.16 0.26
C 4.69 0.09 0.99
H -3.09 2.02 0.39
H -0.21 1.32 -2.53
H -4.43 0.88 0.30
H 4.79 -0.98 1.19
N 1.27 0.84 -1.24
H 4.64 0.62 1.94
H -2.51 -2.12 -1.68
H -0.44 -0.68 1.14
N 0.01 0.88 -1.65
C -0.88 0.30 -0.80
C -2.99 -1.52 -0.91
H -2.64 -1.84 0.07
C 2.39 -0.07 0.77
C -3.34 0.97 0.33
O 3.53 0.35 0.21

Structure: COC(=O)c1cc(P(C)C)[nH]n1